Computed geometry (gas phase, Å, at the energy minimum):

22
C10H8BrNOS
C -1.225 -0.988 0.505
C 1.765 1.111 -3.569
C -0.134 -1.539 2.578
H 1.007 0.033 3.491
C -0.713 0.309 0.574
H 2.838 1.243 -3.629
C -1.004 1.297 -0.527
H 1.483 0.063 -3.540
H -0.718 2.303 -0.222
C -0.258 0.900 -1.787
C -0.940 -1.910 1.499
C 0.159 -2.490 3.610
C 0.095 0.668 1.650
H -1.841 -1.274 -0.337
Br 1.010 1.845 -5.199
S 1.174 1.909 -2.089
H 0.500 1.669 1.707
H -1.336 -2.913 1.448
C 0.385 -0.247 2.654
O -0.580 -0.024 -2.487
N 0.395 -3.260 4.443
H -2.065 1.293 -0.775
SMILES: N#Cc1ccc(CC(=O)SCBr)cc1